Conformers, calculated (isolated molecules, atoms numbered as in the SMILES, hydrogens last, machine-learned potential, ±0.4 kJ/mol)

N#CC[SiH2]Cc1cccs1

conformer: shape | energy above the lowest (kJ/mol)
- 1: C2-C3-Si4-C5 -52°; C3-Si4-C5-C6 -51°; Si4-C5-C6-C7 98° | 0.0
- 2: C2-C3-Si4-C5 -57°; C3-Si4-C5-C6 -59°; Si4-C5-C6-C7 -81° | 2.9
- 3: C2-C3-Si4-C5 -179°; C3-Si4-C5-C6 52°; Si4-C5-C6-C7 74° | 6.7
- 4: C2-C3-Si4-C5 54°; C3-Si4-C5-C6 179°; Si4-C5-C6-C7 89° | 7.9
- 5: C2-C3-Si4-C5 77°; C3-Si4-C5-C6 -50°; Si4-C5-C6-C7 -76° | 9.0

N#CC[SiH2]Cc1ccncc1

- 1: C2-C3-Si4-C5 -54°; C3-Si4-C5-C6 -53°; Si4-C5-C6-C7 97° | 0.0
- 2: C2-C3-Si4-C5 55°; C3-Si4-C5-C6 -179°; Si4-C5-C6-C7 89° | 6.5
- 3: C2-C3-Si4-C5 -177°; C3-Si4-C5-C6 -54°; Si4-C5-C6-C7 98° | 7.5
- 4: C2-C3-Si4-C5 -180°; C3-Si4-C5-C6 180°; Si4-C5-C6-C7 89° | 10.7
- 5: C2-C3-Si4-C5 57°; C3-Si4-C5-C6 -90°; Si4-C5-C6-C7 94° | 12.2